Molecules in contact, calculated (gas phase, best geometry found, against the relaxed molecules far apart, ±0.1 kcal/mol)

pair                                                    binding energy (kcal/mol)  closest contact
S (hydrogen sulfide) with S (hydrogen sulfide)          1.6                        H···S 2.83 Å
COCCN=O with C#C (acetylene)                            2.2                        O···H 2.26 Å
C=C(O)CC=O with CC (ethane)                             2.3                        O···H 2.75 Å
C1CO1 (ethylene oxide) with N#Cc1ccccc1 (benzonitrile)  5.6                        O···H 2.27 Å